# Calculated heats of reaction (gas phase, 298.15 K, ±3 kJ/mol)

reaction	type	heat of reaction (kJ/mol)	Gibbs energy of reaction (kJ/mol)	log10 K
CNS(=O)(=O)CN(C)C + chlorine (ClCl) = CNS(=O)(=O)CN(C)CCl + hydrogen chloride (Cl)	chlorination of a saturated carbon	-139	-137	24.0
CNS(=O)(=O)CN(C)C + chlorine (ClCl) = CN(C)CS(=O)(=O)NCCl + hydrogen chloride (Cl)	chlorination of a saturated carbon	-125	-122	21.3